## Calculated reaction enthalpies from bond strengths (isolated molecules, 298.15 K, bond dissociation enthalpies in kcal/mol, from a machine-learned potential, ±0.5 kcal/mol)

CC(=O)CC1C=CC=C1 + S → CS + O=CCC1C=CC=C1: ΔH 11.9 kcal/mol
  broken: C-C in CC(=O)CC1C=CC=C1 84.6, S-H in S 90.9
  formed: C-S in CS 74.4, C-H in O=CCC1C=CC=C1 89.2

CC(=O)NC1C=CC=C1 + C → CC + O=CNC1C=CC=C1: ΔH 8.9 kcal/mol
  broken: C-C in CC(=O)NC1C=CC=C1 88.3, C-H in C 104.7
  formed: C-C in CC 90.0, C-H in O=CNC1C=CC=C1 94.1

CC(C)(C)C1C=CC=C1 + C → CC + CC(C)C1C=CC=C1: ΔH 5.1 kcal/mol
  broken: C-C in CC(C)(C)C1C=CC=C1 87.2, C-H in C 104.7
  formed: C-C in CC 90.0, C-H in CC(C)C1C=CC=C1 96.8

CC1C=CC=C1 + BrBr → BrC1C=CC=C1 + CBr: ΔH -4.1 kcal/mol
  broken: C-C in CC1C=CC=C1 71.1, Br-Br in BrBr 46.0
  formed: C-Br in BrC1C=CC=C1 51.0, C-Br in CBr 70.2

COC(=O)C1C=CC=C1 + Cl → COC(=O)Cl + C1=CCC=C1: ΔH 7.4 kcal/mol
  broken: C-C in COC(=O)C1C=CC=C1 73.1, Cl-H in Cl 103.0
  formed: C-Cl in COC(=O)Cl 86.0, C-H in C1=CCC=C1 82.7

ClCC1C=CC=C1 + OO → OC(Cl)C1C=CC=C1 + O: ΔH -67.2 kcal/mol
  broken: C-H in ClCC1C=CC=C1 98.0, O-O in OO 50.1
  formed: C-O in OC(Cl)C1C=CC=C1 96.7, H-O in O 118.6